# Proton affinities (computed, isolated molecules, 298.15 K, ±2 kJ/mol)

## Fc1ccc(Cl)nn1

ion formed: atom | proton affinity (kJ/mol)
- Fc1ccc(Cl)[nH+]n1: N | 866.1
- Fc1ccc(Cl)n[nH+]1: N | 855.1

## Fc1ccc(S)nn1

- Fc1ccc(S)[nH+]n1: N | 884.6
- Fc1ccc(S)n[nH+]1: N | 876.8
- Fc1ccc([SH2+])nn1: S | 734.5

## N#Cc1ccc(-c2ccccc2)nn1

- N#Cc1ccc(-c2ccccc2)[nH+]n1: N | 901.6
- N#Cc1ccc(-c2ccccc2)n[nH+]1: N | 885.3
- [NH+]#Cc1ccc(-c2ccccc2)nn1: N | 797.9

## N#Cc1ccc(Br)nn1

- N#Cc1ccc(Br)[nH+]n1: N | 849.0
- N#Cc1ccc(Br)n[nH+]1: N | 841.8
- [NH+]#Cc1ccc(Br)nn1: N | 767.0

## N#Cc1ccc(C=O)nn1

- N#Cc1ccc(C=O)[nH+]n1: N | 839.2
- N#Cc1ccc(C=O)n[nH+]1: N | 832.4
- N#Cc1ccc(C=[OH+])nn1: O | 763.9
- [NH+]#Cc1ccc(C=O)nn1: N | 756.3

## N#Cc1ccc(CO)nn1

- N#Cc1ccc(CO)[nH+]n1: N | 893.1
- N#Cc1ccc(CO)n[nH+]1: N | 871.9
- [NH+]#Cc1ccc(CO)nn1: N | 787.7

## N#Cc1ccc(Cl)nn1

- N#Cc1ccc(Cl)[nH+]n1: N | 843.1
- N#Cc1ccc(Cl)n[nH+]1: N | 838.4
- [NH+]#Cc1ccc(Cl)nn1: N | 765.5

## N#Cc1ccc(F)nn1

- N#Cc1ccc(F)n[nH+]1: N | 827.9
- N#Cc1ccc(F)[nH+]n1: N | 821.9
- [NH+]#Cc1ccc(F)nn1: N | 760.9